Calculated bond dissociation enthalpies (isolated molecules, 298.15 K, some bonds left out, ±1.9 kJ/mol)

ON=Cc1ccnnc1

{"bond": "N-O", "radicals_formed": "[OH] (hydroxyl radical) + [N]=Cc1ccnnc1", "bond_dissociation_enthalpy_kj_per_mol": 267.8}
{"bond": "O-H", "radicals_formed": "[O]N=Cc1ccnnc1 + [H] (hydrogen atom)", "bond_dissociation_enthalpy_kj_per_mol": 347.3}
{"bond": "C-H", "radicals_formed": "ON=Cc1[c]nncc1 + [H] (hydrogen atom)", "bond_dissociation_enthalpy_kj_per_mol": 454.4}
{"bond": "C-H", "radicals_formed": "ON=Cc1c[c]nnc1 + [H] (hydrogen atom)", "bond_dissociation_enthalpy_kj_per_mol": 456.3}
{"bond": "C-C", "radicals_formed": "[CH]=NO + [c]1ccnnc1", "bond_dissociation_enthalpy_kj_per_mol": 460.4}
{"bond": "C-H", "radicals_formed": "ON=Cc1[c]cnnc1 + [H] (hydrogen atom)", "bond_dissociation_enthalpy_kj_per_mol": 468.4}

ON=Cc1ccns1

{"bond": "N-O", "radicals_formed": "[OH] (hydroxyl radical) + [N]=Cc1ccns1", "bond_dissociation_enthalpy_kj_per_mol": 273.9}
{"bond": "O-H", "radicals_formed": "[O]N=Cc1ccns1 + [H] (hydrogen atom)", "bond_dissociation_enthalpy_kj_per_mol": 353.8}
{"bond": "C-H", "radicals_formed": "ON=Cc1c[c]ns1 + [H] (hydrogen atom)", "bond_dissociation_enthalpy_kj_per_mol": 465.8}
{"bond": "C-H", "radicals_formed": "ON=Cc1[c]cns1 + [H] (hydrogen atom)", "bond_dissociation_enthalpy_kj_per_mol": 488.2}
{"bond": "C-C", "radicals_formed": "[CH]=NO + [c]1ccns1", "bond_dissociation_enthalpy_kj_per_mol": 489.1}

ON=Cc1ccoc1

{"bond": "N-O", "radicals_formed": "[OH] (hydroxyl radical) + [N]=Cc1ccoc1", "bond_dissociation_enthalpy_kj_per_mol": 264.7}
{"bond": "O-H", "radicals_formed": "[O]N=Cc1ccoc1 + [H] (hydrogen atom)", "bond_dissociation_enthalpy_kj_per_mol": 349.9}
{"bond": "C-H", "radicals_formed": "ON=[C]c1ccoc1 + [H] (hydrogen atom)", "bond_dissociation_enthalpy_kj_per_mol": 440.4}
{"bond": "C-C", "radicals_formed": "[CH]=NO + [c]1ccoc1", "bond_dissociation_enthalpy_kj_per_mol": 500.4}
{"bond": "C-H", "radicals_formed": "ON=Cc1[c]occ1 + [H] (hydrogen atom)", "bond_dissociation_enthalpy_kj_per_mol": 503.0}
{"bond": "C-H", "radicals_formed": "ON=Cc1c[c]oc1 + [H] (hydrogen atom)", "bond_dissociation_enthalpy_kj_per_mol": 503.1}
{"bond": "C-H", "radicals_formed": "ON=Cc1[c]coc1 + [H] (hydrogen atom)", "bond_dissociation_enthalpy_kj_per_mol": 503.6}

ON=Cc1ccsn1

{"bond": "N-O", "radicals_formed": "[OH] (hydroxyl radical) + [N]=Cc1ccsn1", "bond_dissociation_enthalpy_kj_per_mol": 265.0}
{"bond": "O-H", "radicals_formed": "[O]N=Cc1ccsn1 + [H] (hydrogen atom)", "bond_dissociation_enthalpy_kj_per_mol": 349.6}
{"bond": "C-H", "radicals_formed": "ON=[C]c1ccsn1 + [H] (hydrogen atom)", "bond_dissociation_enthalpy_kj_per_mol": 450.3}
{"bond": "C-C", "radicals_formed": "[CH]=NO + [c]1ccsn1", "bond_dissociation_enthalpy_kj_per_mol": 465.9}
{"bond": "C-H", "radicals_formed": "ON=Cc1c[c]sn1 + [H] (hydrogen atom)", "bond_dissociation_enthalpy_kj_per_mol": 490.3}
{"bond": "C-H", "radicals_formed": "ON=Cc1[c]csn1 + [H] (hydrogen atom)", "bond_dissociation_enthalpy_kj_per_mol": 491.9}

ON=Cc1cnc[nH]1

{"bond": "N-O", "radicals_formed": "[OH] (hydroxyl radical) + [N]=Cc1cnc[nH]1", "bond_dissociation_enthalpy_kj_per_mol": 270.6}
{"bond": "O-H", "radicals_formed": "[O]N=Cc1cnc[nH]1 + [H] (hydrogen atom)", "bond_dissociation_enthalpy_kj_per_mol": 356.4}
{"bond": "N-H", "radicals_formed": "ON=CC1=CN=C[N]1 + [H] (hydrogen atom)", "bond_dissociation_enthalpy_kj_per_mol": 395.1}
{"bond": "C-H", "radicals_formed": "ON=Cc1[c]nc[nH]1 + [H] (hydrogen atom)", "bond_dissociation_enthalpy_kj_per_mol": 490.3}
{"bond": "C-H", "radicals_formed": "ON=Cc1cn[c][nH]1 + [H] (hydrogen atom)", "bond_dissociation_enthalpy_kj_per_mol": 490.3}
{"bond": "C-C", "radicals_formed": "[CH]=NO + [c]1cnc[nH]1", "bond_dissociation_enthalpy_kj_per_mol": 516.0}

ON=Cc1cnco1

{"bond": "N-O", "radicals_formed": "[OH] (hydroxyl radical) + [N]=Cc1cnco1", "bond_dissociation_enthalpy_kj_per_mol": 271.9}
{"bond": "O-H", "radicals_formed": "[O]N=Cc1cnco1 + [H] (hydrogen atom)", "bond_dissociation_enthalpy_kj_per_mol": 353.2}
{"bond": "C-H", "radicals_formed": "ON=[C]c1cnco1 + [H] (hydrogen atom)", "bond_dissociation_enthalpy_kj_per_mol": 448.5}
{"bond": "C-H", "radicals_formed": "ON=Cc1cn[c]o1 + [H] (hydrogen atom)", "bond_dissociation_enthalpy_kj_per_mol": 498.1}
{"bond": "C-H", "radicals_formed": "ON=Cc1[c]nco1 + [H] (hydrogen atom)", "bond_dissociation_enthalpy_kj_per_mol": 501.8}
{"bond": "C-C", "radicals_formed": "[CH]=NO + [c]1cnco1", "bond_dissociation_enthalpy_kj_per_mol": 508.9}

ON=Cc1cncs1

{"bond": "N-O", "radicals_formed": "[OH] (hydroxyl radical) + [N]=Cc1cncs1", "bond_dissociation_enthalpy_kj_per_mol": 268.2}
{"bond": "O-H", "radicals_formed": "[O]N=Cc1cncs1 + [H] (hydrogen atom)", "bond_dissociation_enthalpy_kj_per_mol": 353.2}
{"bond": "C-H", "radicals_formed": "ON=[C]c1cncs1 + [H] (hydrogen atom)", "bond_dissociation_enthalpy_kj_per_mol": 441.2}
{"bond": "C-H", "radicals_formed": "ON=Cc1cn[c]s1 + [H] (hydrogen atom)", "bond_dissociation_enthalpy_kj_per_mol": 466.1}
{"bond": "C-H", "radicals_formed": "ON=Cc1[c]ncs1 + [H] (hydrogen atom)", "bond_dissociation_enthalpy_kj_per_mol": 478.4}
{"bond": "C-C", "radicals_formed": "[CH]=NO + [c]1cncs1", "bond_dissociation_enthalpy_kj_per_mol": 494.5}

ON=Cc1cnno1

{"bond": "N-O", "radicals_formed": "[OH] (hydroxyl radical) + [N]=Cc1cnno1", "bond_dissociation_enthalpy_kj_per_mol": 273.9}
{"bond": "O-H", "radicals_formed": "[O]N=Cc1cnno1 + [H] (hydrogen atom)", "bond_dissociation_enthalpy_kj_per_mol": 351.8}
{"bond": "C-H", "radicals_formed": "ON=[C]c1cnno1 + [H] (hydrogen atom)", "bond_dissociation_enthalpy_kj_per_mol": 451.6}
{"bond": "C-H", "radicals_formed": "ON=Cc1[c]nno1 + [H] (hydrogen atom)", "bond_dissociation_enthalpy_kj_per_mol": 512.3}